**Geometry, computed (isolated molecules, Å, at the energy minimum)**

31
C10H19NO
H -1.096 -1.906 0.962
H 0.652 1.769 -1.667
C 1.100 -0.936 -1.409
H -0.989 -0.803 -1.576
C -0.191 -0.156 -1.196
H 0.202 -1.360 3.270
H 1.878 -1.292 1.109
H -0.019 1.432 3.110
C -0.175 1.139 -2.005
H 1.461 1.057 0.581
N 1.062 -2.177 -0.648
H 1.867 -2.745 -0.875
H -1.634 2.268 -0.881
C -0.454 0.067 0.297
H -1.294 -0.517 2.901
C 0.453 1.094 0.996
H 1.960 -0.305 -1.131
C -0.277 -1.207 1.137
H 0.010 0.901 -3.056
H -1.491 0.397 0.429
H -1.374 2.844 -2.523
H 1.086 -2.857 1.321
H 0.093 2.112 0.854
C -0.267 -0.670 2.568
C 0.470 0.685 2.487
H 1.203 -1.176 -2.468
H -2.709 0.458 -1.893
O -2.591 1.253 -2.415
C -1.458 1.947 -1.913
H 1.493 0.596 2.850
C 1.026 -1.911 0.783
SMILES: OCC[C@H]1CNC[C@H]2CCC[C@@H]12